Computed conformers (isolated molecules, atoms numbered as in the SMILES, hydrogens last, ±0.4 kJ/mol)

O=Cc1ccc(C=O)[nH]1:

conformer,shape,relative energy (kJ/mol)
1,O1-C2-C3-C4 -180°; C5-C6-C7-O8 -180°,0.0
2,O1-C2-C3-C4 0°; C5-C6-C7-O8 180°,11.3
3,O1-C2-C3-C4 0°; C5-C6-C7-O8 0°,26.9

CCCC(=O)C(=O)CO:

conformer,shape,relative energy (kJ/mol)
1,C1-C2-C3-C4 -179°; C2-C3-C4-O5 0°; C3-C4-C6-O7 1°; C4-C6-C8-O9 -180°; C6-C8-O9-H19 0°; hydrogen bond O9-H···O7 2.07 Å,0.0
2,C1-C2-C3-C4 -71°; C2-C3-C4-O5 -10°; C3-C4-C6-O7 -3°; C4-C6-C8-O9 -180°; C6-C8-O9-H19 -1°; hydrogen bond O9-H···O7 2.07 Å,0.5
3,C1-C2-C3-C4 -180°; C2-C3-C4-O5 99°; C3-C4-C6-O7 -5°; C4-C6-C8-O9 -180°; C6-C8-O9-H19 -1°; hydrogen bond O9-H···O7 2.06 Å,2.1
4,C1-C2-C3-C4 64°; C2-C3-C4-O5 -104°; C3-C4-C6-O7 7°; C4-C6-C8-O9 -179°; C6-C8-O9-H19 0°; hydrogen bond O9-H···O7 2.07 Å,3.0